Calculated bond strengths (isolated molecules, 298.15 K, some bonds left out, machine-learned potential, ±2 kJ/mol):

**CSc1c[nH]c(C(C)=O)n1**

bond: radicals formed; bond dissociation enthalpy (kJ/mol)
C-H: CSc1[c][nH]c(C(C)=O)n1 + hydrogen atom, [H]; 507.5
C-C: CSc1c[nH][c]n1 + acetyl radical, C[C]=O; 444.7
C-H: [CH2]C(=O)c1nc(SC)c[nH]1 + hydrogen atom, [H]; 400.3
C-H: [CH2]Sc1c[nH]c(C(C)=O)n1 + hydrogen atom, [H]; 396.2
N-H: CSC1=C[N]C(C(C)=O)=N1 + hydrogen atom, [H]; 381.5
C-S: C[S] + CC(=O)c1n[c]c[nH]1; 381.4
C-C: CSc1c[nH]c([C]=O)n1 + methyl radical, [CH3]; 378.5
C-S: methyl radical, [CH3] + CC(=O)c1nc([S])c[nH]1; 276.1

**COc1ccc(C2OC2CCO)cc1**

C-H: COc1[c]cc(C2OC2CCO)cc1 + hydrogen atom, [H]; 472.0
C-H: COc1c[c]c(C2OC2CCO)cc1 + hydrogen atom, [H]; 471.8
C-C: COc1cc[c]cc1 + OCCC1[CH]O1; 465.5
O-H: COc1ccc(C2OC2CC[O])cc1 + hydrogen atom, [H]; 445.9
C-O: methoxy radical, C[O] + OCCC1OC1c1cc[c]cc1; 427.3
C-H: COc1ccc(C2O[C]2CCO)cc1 + hydrogen atom, [H]; 427.2
C-H: [CH2]Oc1ccc(C2OC2CCO)cc1 + hydrogen atom, [H]; 408.7
C-C: COc1ccc(C2[CH]O2)cc1 + [CH2]CO; 407.1
C-H: COc1ccc(C2OC2[CH]CO)cc1 + hydrogen atom, [H]; 406.6
C-H: COc1ccc([C]2OC2CCO)cc1 + hydrogen atom, [H]; 404.3
C-O: [CH2]CC1OC1c1ccc(OC)cc1 + hydroxyl radical, [OH]; 399.8
C-H: COc1ccc(C2OC2C[CH]O)cc1 + hydrogen atom, [H]; 392.3
C-C: [CH2]C1OC1c1ccc(OC)cc1 + [CH2]O; 356.7
C-O: methyl radical, [CH3] + [O]c1ccc(C2OC2CCO)cc1; 270.1

**O=C(Oc1nccnc1B(O)O)C1SCCC1CCO**

B-O: O=C(Oc1nccnc1[B]O)C1SCCC1CCO + hydroxyl radical, [OH]; 640.9
O-H: [O]B(O)c1nccnc1OC(=O)C1SCCC1CCO + hydrogen atom, [H]; 491.1
C-B: O=C(Oc1[c]nccn1)C1SCCC1CCO + O[B]O; 486.7
C-H: O=C(Oc1nc[c]nc1B(O)O)C1SCCC1CCO + hydrogen atom, [H]; 455.4
C-H: O=C(Oc1n[c]cnc1B(O)O)C1SCCC1CCO + hydrogen atom, [H]; 452.4
O-H: [O]CCC1CCSC1C(=O)Oc1nccnc1B(O)O + hydrogen atom, [H]; 439.7
C-H: O=C(Oc1nccnc1B(O)O)C1SCCC1[CH]CO + hydrogen atom, [H]; 414.5
C-H: O=C(Oc1nccnc1B(O)O)C1SC[CH]C1CCO + hydrogen atom, [H]; 412.6
C-H: O=C(Oc1nccnc1B(O)O)C1SCC[C]1CCO + hydrogen atom, [H]; 407.0
C-H: O=C(Oc1nccnc1B(O)O)C1SCCC1C[CH]O + hydrogen atom, [H]; 396.0
C-O: [CH2]CC1CCSC1C(=O)Oc1nccnc1B(O)O + hydroxyl radical, [OH]; 387.9
C-H: O=C(Oc1nccnc1B(O)O)C1S[CH]CC1CCO + hydrogen atom, [H]; 385.8
C-O: [O]C(=O)C1SCCC1CCO + OB(O)c1[c]nccn1; 375.3
C-C: O=C(Oc1nccnc1B(O)O)C1[CH]CCS1 + [CH2]CO; 368.9
C-C: O=[C]Oc1nccnc1B(O)O + OCCC1[CH]SCC1; 362.8
C-H: O=C(Oc1nccnc1B(O)O)[C]1SCCC1CCO + hydrogen atom, [H]; 347.6
C-O: O=[C]C1SCCC1CCO + [O]c1nccnc1B(O)O; 329.9

**N#CCOC(=O)NCBr**

C-C: [C]#N + [CH2]OC(=O)NCBr; 477.9
N-H: N#CCOC(=O)[N]CBr + hydrogen atom, [H]; 462.3
C-N: N#CCO[C]=O + [NH]CBr; 433.7
C-O: N#CC[O] + O=[C]NCBr; 423.1
C-N: N#CCOC([NH])=O + [CH2]Br; 407.1
C-H: N#CCOC(=O)N[CH]Br + hydrogen atom, [H]; 405.8
C-H: N#C[CH]OC(=O)NCBr + hydrogen atom, [H]; 378.9
C-O: [CH2]C#N + [O]C(=O)NCBr; 326.0
C-Br: [CH2]NC(=O)OCC#N + bromine atom, [Br]; 271.7

**OC=CCCl**

C-H: OC=[C]CCl + hydrogen atom, [H]; 466.3
C-O: hydroxyl radical, [OH] + [CH]=CCCl; 461.7
C-H: O[C]=CCCl + hydrogen atom, [H]; 460.7
C-C: [CH]=CO + [CH2]Cl; 421.9
O-H: [O]C=CCCl + hydrogen atom, [H]; 352.4
C-H: OC=C[CH]Cl + hydrogen atom, [H]; 347.0
C-Cl: [CH2]C=CO + chlorine atom, [Cl]; 286.7

**CC(=O)COC(=O)C(O)O**

O-H: CC(=O)COC(=O)C([O])O + hydrogen atom, [H]; 448.2
C-O: CC(=O)C[O] + O=[C]C(O)O; 419.6
C-H: [CH2]C(=O)COC(=O)C(O)O + hydrogen atom, [H]; 400.7
C-H: CC(=O)[CH]OC(=O)C(O)O + hydrogen atom, [H]; 386.0
C-C: CC(=O)CO[C]=O + O[CH]O; 384.2
C-C: methyl radical, [CH3] + O=[C]COC(=O)C(O)O; 359.8
C-O: CC(=O)COC(=O)[CH]O + hydroxyl radical, [OH]; 354.4
C-H: CC(=O)COC(=O)[C](O)O + hydrogen atom, [H]; 343.7
C-C: acetyl radical, C[C]=O + [CH2]OC(=O)C(O)O; 343.2

**CSc1ccc(C(F)(F)F)[nH]1**

C-H: CSc1c[c]c(C(F)(F)F)[nH]1 + hydrogen atom, [H]; 503.5
C-H: CSc1[c]cc(C(F)(F)F)[nH]1 + hydrogen atom, [H]; 502.6
C-F: CSc1ccc([C](F)F)[nH]1 + fluorine atom, [F]; 497.6
C-C: CSc1cc[c][nH]1 + F[C](F)F; 480.9
C-H: [CH2]Sc1ccc(C(F)(F)F)[nH]1 + hydrogen atom, [H]; 392.1
C-S: C[S] + FC(F)(F)c1cc[c][nH]1; 387.5
N-H: CSC1=CC=C(C(F)(F)F)[N]1 + hydrogen atom, [H]; 362.0
C-S: methyl radical, [CH3] + FC(F)(F)c1ccc([S])[nH]1; 246.9

**C=Cc1c[nH]c2cc(C(C)C)ccc12**

C-C: vinyl radical, [CH]=C + CC(C)c1ccc2[c]c[nH]c2c1; 516.9
C-H: C=Cc1[c][nH]c2cc(C(C)C)ccc12 + hydrogen atom, [H]; 499.3
C-H: C=Cc1c[nH]c2[c]c(C(C)C)ccc12 + hydrogen atom, [H]; 472.9
C-H: C=Cc1c[nH]c2cc(C(C)C)[c]cc12 + hydrogen atom, [H]; 469.7
C-H: C=Cc1c[nH]c2cc(C(C)C)c[c]c12 + hydrogen atom, [H]; 466.3
C-H: [CH]=Cc1c[nH]c2cc(C(C)C)ccc12 + hydrogen atom, [H]; 461.9
C-H: C=[C]c1c[nH]c2cc(C(C)C)ccc12 + hydrogen atom, [H]; 431.7
C-H: [CH2]C(C)c1ccc2c(C=C)c[nH]c2c1 + hydrogen atom, [H]; 424.7
C-C: C=Cc1c[nH]c2c[c]ccc12 + isopropyl radical, C[CH]C; 422.4
C-H: C=Cc1c[nH]c2cc([C](C)C)ccc12 + hydrogen atom, [H]; 361.3
N-H: C=CC1=C[N]c2cc(C(C)C)ccc21 + hydrogen atom, [H]; 357.6
C-C: C=Cc1c[nH]c2cc([CH]C)ccc12 + methyl radical, [CH3]; 316.9